**Computed electron affinities of radicals (isolated molecules, 298.15 K, from a machine-learned potential, ±2 kJ/mol)**

radical,anion,electron affinity (kJ/mol)
CC(=O)[N]c1oc(O)cc1S,CC(=O)[N-]c1oc(O)cc1S,230.6
CC(=O)Nc1oc([O])cc1S,CC(=O)Nc1oc([O-])cc1S,217.8
CC(=O)Nc1oc(O)cc1[S],CC(=O)Nc1oc(O)cc1[S-],232.0
[O]C(=O)c1cncc(Cl)c1,O=C([O-])c1cncc(Cl)c1,393.5